# Tautomeric equilibria (calculated, isolated molecules, 298.15 K, ±0.5 kcal/mol)

{"tautomer_a": "CS(=O)(=O)C=CC(S)C=O", "tautomer_b": "CS(=O)(=O)C=CC(=S)CO", "delta_h_a_to_b_kcal_per_mol": 7.9, "delta_g_a_to_b_kcal_per_mol": 7.3}
{"tautomer_a": "CS(=O)(=O)C=CC(S)C=O", "tautomer_b": "CS(=O)(=O)C=CC(S)=CO", "delta_h_a_to_b_kcal_per_mol": -3.6, "delta_g_a_to_b_kcal_per_mol": -3.8}
{"tautomer_a": "C#CCC=NCNC(C)=O", "tautomer_b": "C#CCC=NCN=C(C)O", "delta_h_a_to_b_kcal_per_mol": 10.9, "delta_g_a_to_b_kcal_per_mol": 11.8}
{"tautomer_a": "C#CCC=NCNC(C)=O", "tautomer_b": "C#CCC=NCNC(=C)O", "delta_h_a_to_b_kcal_per_mol": 23.8, "delta_g_a_to_b_kcal_per_mol": 24.5}
{"tautomer_a": "COCCC(CC(N)=O)NC(C)=O", "tautomer_b": "C=C(O)NC(C=C(N)O)CCOC", "delta_h_a_to_b_kcal_per_mol": 50.8, "delta_g_a_to_b_kcal_per_mol": 51.8}
{"tautomer_a": "COCCC(CC(N)=O)NC(C)=O", "tautomer_b": "C=C(O)NC(CCOC)CC(N)=O", "delta_h_a_to_b_kcal_per_mol": 27.0, "delta_g_a_to_b_kcal_per_mol": 27.7}
{"tautomer_a": "COCCC(CC(N)=O)NC(C)=O", "tautomer_b": "COCCC(CC(=N)O)N=C(C)O", "delta_h_a_to_b_kcal_per_mol": 26.4, "delta_g_a_to_b_kcal_per_mol": 27.3}
{"tautomer_a": "COCCC(CC(N)=O)NC(C)=O", "tautomer_b": "C=C(O)NC(CCOC)CC(=N)O", "delta_h_a_to_b_kcal_per_mol": 37.9, "delta_g_a_to_b_kcal_per_mol": 39.2}